# Calculated tautomers (isolated molecules, 298.15 K, machine-learned potential, ±0.5 kcal/mol)

tautomer A	tautomer B	ΔH (A to B) (kcal/mol)	ΔG (A to B) (kcal/mol)	B at equilibrium (%)
CC#CC=C(O)O	CC#CCC(=O)O	-16.4	-16.6	>99
C=C(O)NCC(O)C=C(O)O	CC(=O)NCC(O)CC(=O)O	-49.6	-49.0	>99
C=C(O)NCC(O)CC(=O)O	CC(=O)NCC(O)CC(=O)O	-26.4	-25.5	>99
CC(=O)NCC(O)C=C(O)O	CC(=O)NCC(O)CC(=O)O	-22.1	-21.3	>99
CC(O)=NCC(O)C=C(O)O	CC(=O)NCC(O)CC(=O)O	-33.3	-33.4	>99